**Bonds broken and formed, computed (isolated molecules, 298.15 K, bond dissociation enthalpies in kcal/mol, from a machine-learned potential, ±0.5 kcal/mol)**

Nc1cnoc1C(F)F + CCl -> Cc1oncc1N + FC(F)Cl: ΔH -3.4 kcal/mol
  broken: C-C in Nc1cnoc1C(F)F 112.0, C-Cl in CCl 83.6
  formed: C-C in Cc1oncc1N 112.8, C-Cl in FC(F)Cl 86.2